Conformers (computed, gas phase, atoms numbered as in the SMILES, hydrogens last, ±0.4 kJ/mol)

C[Si](C)(C)/C=C\[C@H](O)C1CC1:

{"conformer": "1", "shape": "C1-Si2-C5-C6 -64°; C5-C6-C7-O8 -113°; C6-C7-O8-H24 48°; C6-C7-C9-C10 -85°", "delta_e_kj_per_mol": 0.00}
{"conformer": "2", "shape": "C1-Si2-C5-C6 180°; C5-C6-C7-O8 -121°; C6-C7-O8-H24 51°; C6-C7-C9-C10 81°", "delta_e_kj_per_mol": 0.58}
{"conformer": "3", "shape": "C1-Si2-C5-C6 -68°; C5-C6-C7-O8 11°; C6-C7-O8-H24 -164°; C6-C7-C9-C10 -157°", "delta_e_kj_per_mol": 1.59}
{"conformer": "4", "shape": "C1-Si2-C5-C6 168°; C5-C6-C7-O8 22°; C6-C7-O8-H24 55°; C6-C7-C9-C10 -157°", "delta_e_kj_per_mol": 3.28}
{"conformer": "5", "shape": "C1-Si2-C5-C6 63°; C5-C6-C7-O8 -126°; C6-C7-O8-H24 56°; C6-C7-C9-C10 34°", "delta_e_kj_per_mol": 3.40}

C[Si](C)(C)/C=C/[C@H](O)[C@H]1CO1:

{"conformer": "1", "shape": "C1-Si2-C5-C6 -121°; C5-C6-C7-O8 -136°; C6-C7-O8-H24 -162°; C6-C7-C9-C10 86°; hydrogen bond O8-H···O11 2.18 Å", "delta_e_kj_per_mol": 0.00}
{"conformer": "2", "shape": "C1-Si2-C5-C6 -179°; C5-C6-C7-O8 3°; C6-C7-O8-H24 -165°; C6-C7-C9-C10 89°; hydrogen bond O8-H···O11 2.20 Å", "delta_e_kj_per_mol": 5.23}
{"conformer": "3", "shape": "C1-Si2-C5-C6 116°; C5-C6-C7-O8 -124°; C6-C7-O8-H24 -69°; C6-C7-C9-C10 -20°", "delta_e_kj_per_mol": 8.47}
{"conformer": "4", "shape": "C1-Si2-C5-C6 1°; C5-C6-C7-O8 -120°; C6-C7-O8-H24 48°; C6-C7-C9-C10 -147°", "delta_e_kj_per_mol": 9.41}
{"conformer": "5", "shape": "C1-Si2-C5-C6 64°; C5-C6-C7-O8 -120°; C6-C7-O8-H24 -69°; C6-C7-C9-C10 -19°", "delta_e_kj_per_mol": 12.84}

C[Si](C)(C)/C=C\[C@H](O)[C@H]1CO1:

{"conformer": "1", "shape": "C1-Si2-C5-C6 -178°; C5-C6-C7-O8 -135°; C6-C7-O8-H24 -163°; C6-C7-C9-C10 87°; hydrogen bond O8-H···O11 2.18 Å", "delta_e_kj_per_mol": 0.00}
{"conformer": "2", "shape": "C1-Si2-C5-C6 -66°; C5-C6-C7-O8 6°; C6-C7-O8-H24 -160°; C6-C7-C9-C10 87°; hydrogen bond O8-H···O11 2.13 Å", "delta_e_kj_per_mol": 1.14}
{"conformer": "3", "shape": "C1-Si2-C5-C6 65°; C5-C6-C7-O8 -125°; C6-C7-O8-H24 -66°; C6-C7-C9-C10 -22°", "delta_e_kj_per_mol": 8.56}